Calculated positions (Å), relaxed molecules. Atoms in no particular order

atom x y z
H1 -3.003 0.117 -1.822
H2 3.369 -0.743 3.272
H3 -1.636 -1.722 -2.330
C4 -1.937 0.136 -1.587
H5 2.178 -2.066 3.239
H6 -1.886 2.261 -1.068
C7 1.750 -0.449 1.911
C8 -0.451 1.904 -2.555
H9 -0.272 -0.834 -2.221
H10 0.345 0.307 -0.151
S11 -1.964 -0.333 0.214
H12 -0.118 2.931 -2.590
N13 -1.259 -0.792 -2.446
C14 -0.279 -0.202 0.578
C15 2.314 -0.984 3.201
C16 0.298 -0.649 1.703
O17 2.453 0.104 1.086
C18 -1.421 1.535 -1.723
H19 0.015 1.201 -3.229
H20 -0.270 -1.161 2.470
H21 1.775 -0.561 4.050

Bonds of each atom but hydrogen, with their lengths:
C4: H1 1.092, S11 1.861, N13 1.435, C18 1.497
C7: C15 1.506, C16 1.480, O17 1.217
C8: H12 1.080, C18 1.330, H19 1.080
S11: C4 1.861, C14 1.729
N13: H3 1.010, C4 1.435, H9 1.013
C14: H10 1.086, S11 1.729, C16 1.341
C15: H2 1.085, H5 1.091, C7 1.506, H21 1.091
C16: C7 1.480, C14 1.341, H20 1.083
O17: C7 1.217
C18: C4 1.497, H6 1.083, C8 1.330

Double bonds: C7=O17, C8=C18, C14=C16

SMILES: C=C[C@@H](N)S/C=C/C(C)=O

Atoms in the order of the SMILES: C8, C18, C4, N13, S11, C14, C16, C7, C15, O17


atom x y z
C1 0.168 -1.327 -2.613
Cl2 0.495 -1.853 -4.230
C3 -0.686 -0.035 1.353
C4 -0.362 -0.472 -0.010
H5 0.707 2.021 0.320
C6 1.205 -0.857 -1.822
H7 -1.025 0.662 3.659
O8 -0.462 1.344 3.284
H9 -1.438 -0.619 1.876
C10 -1.130 -1.397 -2.121
C11 0.939 -0.441 -0.523
H12 -1.923 -1.777 -2.746
H13 1.757 -0.114 0.105
C14 -0.156 1.017 1.995
C15 -1.383 -0.974 -0.825
C16 0.789 2.006 1.404
F17 2.104 1.684 1.729
H18 0.584 2.992 1.815
H19 -2.393 -1.024 -0.439
H20 2.212 -0.834 -2.212

Bonds of each atom but hydrogen, with their lengths:
C1: Cl2 1.732, C6 1.386, C10 1.390
Cl2: C1 1.732
C3: C4 1.468, H9 1.086, C14 1.342
C4: C3 1.468, C11 1.399, C15 1.400
C6: C1 1.386, C11 1.390, H20 1.080
O8: H7 0.961, C14 1.365
C10: C1 1.390, H12 1.079, C15 1.387
C11: C4 1.399, C6 1.390, H13 1.082
C14: C3 1.342, O8 1.365, C16 1.490
C15: C4 1.400, C10 1.387, H19 1.082
C16: H5 1.087, C14 1.490, F17 1.392, H18 1.088
F17: C16 1.392

Double bond: C3=C14
Aromatic bonds: C1:C6, C1:C10, C4:C11, C4:C15, C6:C11, C10:C15

SMILES: O/C(=C/c1ccc(Cl)cc1)CF

Atoms in the order of the SMILES: O8, C14, C3, C4, C15, C10, C1, Cl2, C6, C11, C16, F17


atom x y z
C1 -0.092 0.310 -1.655
H2 0.756 0.276 -2.339
H3 0.700 1.932 -0.354
C4 0.228 0.332 0.833
C5 0.308 0.924 -0.353
O6 -0.618 -2.446 2.461
O7 -0.259 -0.955 0.955
H8 -0.871 0.902 -2.136
H9 0.524 0.786 1.766
H10 -0.463 -0.701 -1.519
N11 -0.212 -1.361 2.340

Bonds of each atom but hydrogen, with their lengths:
C1: H2 1.090, C5 1.494, H8 1.090, H10 1.085
C4: C5 1.328, O7 1.381, H9 1.079
C5: C1 1.494, H3 1.082, C4 1.328
O6: N11 1.165
O7: C4 1.381, N11 1.444
N11: O6 1.165, O7 1.444

Double bonds: C4=C5, O6=N11

SMILES: C/C=C\ON=O

Atoms in the order of the SMILES: C1, C5, C4, O7, N11, O6


atom x y z
S1 1.024 2.393 1.264
C2 1.709 2.923 -0.317
H3 0.007 -1.965 -0.817
C4 -0.747 -1.298 -0.402
H5 -0.537 0.713 0.270
C6 -1.478 -2.020 0.721
H7 1.396 2.249 -1.109
O8 1.749 -1.350 0.858
C9 -1.694 -0.846 -1.499
H10 -2.247 -1.696 -1.894
N11 1.625 0.841 1.418
H12 -2.421 -0.131 -1.106
H13 -1.969 -2.916 0.341
H14 2.535 0.704 1.826
H15 -1.152 -0.374 -2.315
H16 2.794 2.977 -0.267
H17 1.306 3.918 -0.507
H18 -2.239 -1.371 1.157
C19 1.136 -0.302 0.784
H20 -0.776 -2.314 1.499
N21 -0.022 -0.136 0.095

Bonds of each atom but hydrogen, with their lengths:
S1: C2 1.803, N11 1.671
C2: S1 1.803, H7 1.086, H16 1.087, H17 1.090
C4: H3 1.089, C6 1.522, C9 1.518, N21 1.457
C6: C4 1.522, H13 1.090, H18 1.091, H20 1.088
O8: C19 1.216
C9: C4 1.518, H10 1.088, H12 1.093, H15 1.087
N11: S1 1.671, H14 1.007, C19 1.396
C19: O8 1.216, N11 1.396, N21 1.358
N21: C4 1.457, H5 1.008, C19 1.358

Double bond: O8=C19

SMILES: CSNC(=O)NC(C)C

Atoms in the order of the SMILES: C2, S1, N11, C19, O8, N21, C4, C9, C6


atom x y z
H1 1.867 1.127 0.347
C2 -0.538 -1.176 -0.966
C3 0.937 1.488 0.782
F4 1.237 2.193 1.907
N5 -0.732 -1.935 -2.075
F6 0.372 2.357 -0.091
H7 -0.943 0.859 1.512
C8 -0.323 -0.474 -0.010
H9 -1.580 -1.710 -2.572
H10 0.399 -0.195 1.943
C11 -0.036 0.387 1.131
H12 -0.659 -2.925 -1.907

Bonds of each atom but hydrogen, with their lengths:
C2: N5 1.358, C8 1.205
C3: H1 1.088, F4 1.361, F6 1.355, C11 1.510
F4: C3 1.361
N5: C2 1.358, H9 1.008, H12 1.007
F6: C3 1.355
C8: C2 1.205, C11 1.458
C11: C3 1.510, H7 1.091, C8 1.458, H10 1.090

Triple bond: C2#C8

SMILES: NC#CCC(F)F

Atoms in the order of the SMILES: N5, C2, C8, C11, C3, F4, F6


atom x y z
C1 0.789 0.993 -0.983
H2 -1.876 0.927 -4.312
H3 -2.498 -0.599 -3.696
H4 1.718 0.462 3.061
H5 1.166 2.224 1.433
H6 2.169 -0.022 1.429
C7 0.533 -1.102 2.204
H8 0.037 -1.341 1.267
H9 1.841 1.230 -0.875
C10 0.512 1.354 1.496
C11 2.084 -3.111 2.982
C12 -1.392 0.727 -0.040
H13 -0.302 1.612 2.175
H14 0.956 0.631 -3.088
C15 0.290 0.655 -2.234
C16 1.361 -2.210 2.639
C17 -1.891 0.388 -1.295
Br18 -0.954 -0.887 3.476
H19 2.710 -3.913 3.286
H20 -2.942 0.151 -1.404
C21 -1.605 0.019 -3.772
C22 -1.060 0.349 -2.411
C23 1.319 0.196 2.082
C24 -0.046 1.036 0.135
H25 -0.869 -0.514 -4.372
H26 -2.057 0.746 0.815

Bonds of each atom but hydrogen, with their lengths:
C1: H9 1.084, C15 1.389, C24 1.396
C7: H8 1.087, C16 1.450, Br18 1.969, C23 1.522
C10: H5 1.090, H13 1.091, C23 1.528, C24 1.505
C11: C16 1.205, H19 1.062
C12: C17 1.392, C24 1.392, H26 1.083
C15: C1 1.389, H14 1.083, C22 1.396
C16: C7 1.450, C11 1.205
C17: C12 1.392, H20 1.083, C22 1.392
Br18: C7 1.969
C21: H2 1.091, H3 1.089, C22 1.503, H25 1.089
C22: C15 1.396, C17 1.392, C21 1.503
C23: H4 1.090, H6 1.094, C7 1.522, C10 1.528
C24: C1 1.396, C10 1.505, C12 1.392

Triple bond: C11#C16
Aromatic bonds: C1:C15, C1:C24, C12:C17, C12:C24, C15:C22, C17:C22

SMILES: C#C[C@@H](Br)CCc1ccc(C)cc1

Atoms in the order of the SMILES: C11, C16, C7, Br18, C23, C10, C24, C12, C17, C22, C21, C15, C1


atom x y z
N1 -1.251 -2.473 3.182
O2 -0.420 1.540 -0.827
H3 -1.180 0.377 1.175
C4 0.040 0.321 -0.586
H5 -0.259 3.190 -1.974
H6 0.142 1.671 -2.824
O7 0.833 -2.222 0.581
C8 0.242 2.233 -1.902
C9 -0.725 -0.360 0.519
H10 1.149 -1.769 -0.220
C11 0.189 -1.281 1.324
O12 0.949 -0.193 -1.201
H13 -1.517 -0.958 0.068
F14 1.104 -0.466 1.973
H15 1.294 2.361 -1.665
C16 -0.589 -1.974 2.379

Bonds of each atom but hydrogen, with their lengths:
N1: C16 1.154
O2: C4 1.325, C8 1.440
C4: O2 1.325, C9 1.507, O12 1.212
O7: H10 0.973, C11 1.361
C8: O2 1.440, H5 1.083, H6 1.084, H15 1.086
C9: H3 1.087, C4 1.507, C11 1.527, H13 1.090
C11: O7 1.361, C9 1.527, F14 1.387, C16 1.483
O12: C4 1.212
F14: C11 1.387
C16: N1 1.154, C11 1.483

Double bond: C4=O12
Triple bond: N1#C16

SMILES: COC(=O)C[C@@](O)(F)C#N

Atoms in the order of the SMILES: C8, O2, C4, O12, C9, C11, O7, F14, C16, N1


atom x y z
H1 0.701 1.833 -1.298
C2 -0.446 1.143 0.420
H3 -2.543 0.689 0.097
H4 1.646 -2.605 0.030
Cl5 -2.266 2.999 -0.283
C6 -1.749 1.285 -0.339
C7 0.153 -0.260 0.561
C8 1.640 0.031 0.715
H9 -1.654 1.020 -1.387
C10 0.713 1.912 -0.210
H11 -0.231 -0.831 1.404
O12 1.905 1.277 0.283
H13 0.014 -3.098 0.594
H14 0.750 2.956 0.078
O15 -1.576 -1.537 -0.992
H16 0.556 -3.536 -1.049
O17 2.485 -0.707 1.132
S18 -0.114 -1.299 -0.929
H19 -0.600 1.522 1.433
C20 0.615 -2.791 -0.260

Bonds of each atom but hydrogen, with their lengths:
C2: C6 1.515, C7 1.532, C10 1.527, H19 1.092
Cl5: C6 1.791
C6: C2 1.515, H3 1.084, Cl5 1.791, H9 1.085
C7: C2 1.532, C8 1.523, H11 1.088, S18 1.836
C8: C7 1.523, O12 1.345, O17 1.197
C10: H1 1.091, C2 1.527, O12 1.438, H14 1.084
O12: C8 1.345, C10 1.438
O15: S18 1.483
O17: C8 1.197
S18: C7 1.836, O15 1.483, C20 1.790
C20: H4 1.087, H13 1.088, H16 1.087, S18 1.790

Double bonds: C8=O17, O15=S18

SMILES: C[S@@](=O)[C@H]1C(=O)OC[C@H]1CCl

Atoms in the order of the SMILES: C20, S18, O15, C7, C8, O17, O12, C10, C2, C6, Cl5